A distorted molecule: computed positions (Å) and forces (eV/Å, ±0.009); atoms in the order of the SMILES, hydrogens last

**OCc1cccc([SiH3])c1**

Energy above the relaxed shape: 1.228 eV

atom  x (Å)   y (Å)   z (Å)   Fx (eV/Å)  Fy (eV/Å)  Fz (eV/Å)
O1    -1.601  -2.728  0.314   -3.010     -0.346     1.094
C2    -0.307  -2.589  0.061   4.342      -0.091     -2.012
C3    0.202   -1.124  0.111   0.857      -3.972     1.548
C4    1.359   -0.905  0.852   0.334      4.962      -1.104
C5    1.865   0.467   0.896   -1.598     -0.001     -1.228
C6    1.080   1.554   0.265   1.018      -5.966     1.829
C7    -0.132  1.141   -0.301  0.642      5.274      -0.860
Si8   -1.107  2.617   -1.051  -1.778     -1.963     -0.313
C9    -0.513  -0.135  -0.440  -3.200     -0.440     -1.292
H10   -1.783  -2.341  1.170   -0.259     0.004      0.145
H11   0.419   -3.197  0.705   -1.098     0.523      -0.490
H12   -0.180  -3.005  -0.991  0.143      0.590      1.128
H13   1.930   -1.610  1.352   0.637      -1.594     0.631
H14   2.847   0.689   1.330   -0.533     -0.137     0.008
H15   1.482   2.496   0.341   0.372      2.200      -0.127
H16   -1.782  2.052   -2.339  0.572      0.634      0.884
H17   -2.259  3.002   -0.142  0.575      -0.061     -0.333
H18   -0.312  3.785   -1.331  0.505      0.396      -0.077
H19   -1.516  -0.338  -0.934  1.479      -0.011     0.569